Computed acidities (isolated molecules, 298.15 K, machine-learned potential, ±0.02 eV):

**O=CCOC(=O)CC(F)(F)F**

{"ion_formed": "O=CCOC(=O)[CH-]C(F)(F)F", "atom": "C", "deprotonation_enthalpy_ev": 14.840}
{"ion_formed": "O=C[CH-]OC(=O)CC(F)(F)F", "atom": "C", "deprotonation_enthalpy_ev": 14.937}

**O=CCOC(=O)CC1CC1**

{"ion_formed": "O=C[CH-]OC(=O)CC1CC1", "atom": "C", "deprotonation_enthalpy_ev": 15.474}
{"ion_formed": "O=CCOC(=O)[CH-]C1CC1", "atom": "C", "deprotonation_enthalpy_ev": 15.605}

**O=CCOC(=O)CF**

{"ion_formed": "O=C[CH-]OC(=O)CF", "atom": "C", "deprotonation_enthalpy_ev": 15.365}
{"ion_formed": "O=CCOC(=O)[CH-]F", "atom": "C", "deprotonation_enthalpy_ev": 15.583}